# Conformers, computed (gas phase, atoms numbered as in the SMILES, hydrogens last, ±0.4 kJ/mol)

## C=C[C@H](OC)S/C=C/OC(C)=O

| conformer | shape | ΔE (kJ/mol) |
| --- | --- | --- |
| 1 | C1-C2-C3-O4 8°; C2-C3-O4-C5 171°; C2-C3-S6-C7 63°; C3-S6-C7-C8 124°; C7-C8-O9-C10 176° | 0.0 |
| 2 | C1-C2-C3-O4 3°; C2-C3-O4-C5 166°; C2-C3-S6-C7 60°; C3-S6-C7-C8 -130°; C7-C8-O9-C10 -179° | 1.2 |
| 3 | C1-C2-C3-O4 -125°; C2-C3-O4-C5 167°; C2-C3-S6-C7 62°; C3-S6-C7-C8 -128°; C7-C8-O9-C10 178° | 5.7 |
| 4 | C1-C2-C3-O4 -133°; C2-C3-O4-C5 168°; C2-C3-S6-C7 55°; C3-S6-C7-C8 112°; C7-C8-O9-C10 179° | 7.5 |
| 5 | C1-C2-C3-O4 -128°; C2-C3-O4-C5 168°; C2-C3-S6-C7 57°; C3-S6-C7-C8 94°; C7-C8-O9-C10 179° | 7.5 |

## C=C[C@H](OC)S/C=C\OC(C)=O

| conformer | shape | ΔE (kJ/mol) |
| --- | --- | --- |
| 1 | C1-C2-C3-O4 3°; C2-C3-O4-C5 169°; C2-C3-S6-C7 63°; C3-S6-C7-C8 178°; C7-C8-O9-C10 -180° | 0.0 |
| 2 | C1-C2-C3-O4 2°; C2-C3-O4-C5 168°; C2-C3-S6-C7 62°; C3-S6-C7-C8 -173°; C7-C8-O9-C10 179° | 0.1 |
| 3 | C1-C2-C3-O4 141°; C2-C3-O4-C5 165°; C2-C3-S6-C7 65°; C3-S6-C7-C8 -173°; C7-C8-O9-C10 179° | 5.3 |
| 4 | C1-C2-C3-O4 -123°; C2-C3-O4-C5 169°; C2-C3-S6-C7 69°; C3-S6-C7-C8 -168°; C7-C8-O9-C10 -180° | 6.1 |
| 5 | C1-C2-C3-O4 -121°; C2-C3-O4-C5 75°; C2-C3-S6-C7 -178°; C3-S6-C7-C8 162°; C7-C8-O9-C10 -176° | 12.0 |